## Tautomers (calculated, isolated molecules, 298.15 K, machine-learned potential, ±0.02 eV)

tautomer A	tautomer B	ΔH (A to B) (eV)	ΔG (A to B) (eV)	B at equilibrium (%)
N=C(O)CNC(O)=CBr	NC(=O)CNC(=O)CBr	-1.561	-1.550	>99
NC(O)=CNC(O)=CBr	NC(=O)CNC(=O)CBr	-1.882	-1.884	>99
NC(=O)CNC(O)=CBr	NC(=O)CNC(=O)CBr	-1.001	-1.004	>99
NC(=O)CN=C(O)CBr	NC(=O)CNC(=O)CBr	-0.567	-0.583	>99
NC(O)=CNC(=O)CC(F)(F)F	NC(=O)CNC(=O)CC(F)(F)F	-0.873	-0.890	>99
NC(=O)CNC(O)=CC(F)(F)F	NC(=O)CNC(=O)CC(F)(F)F	-0.903	-0.901	>99
N=C(O)CNC(=O)CC(F)(F)F	NC(=O)CNC(=O)CC(F)(F)F	-0.516	-0.540	>99
NC(O)=CNC(O)=CC(F)(F)F	NC(=O)CNC(=O)CC(F)(F)F	-1.767	-1.765	>99
NC(O)=CNC(O)=CC1CC1	NC(=O)CNC(=O)CC1CC1	-1.887	-1.888	>99
NC(=O)CNC(O)=CC1CC1	NC(=O)CNC(=O)CC1CC1	-0.972	-0.976	>99
NC(=O)CN=C(O)CC1CC1	NC(=O)CNC(=O)CC1CC1	-0.545	-0.556	>99
N=C(O)CNC(=O)CC1CC1	NC(=O)CNC(=O)CC1CC1	-0.453	-0.483	>99
NC(=O)CNC(O)=CCc1ccccc1	NC(=O)CNC(=O)CCc1ccccc1	-1.099	-1.077	>99
NC(O)=CNC(O)=CCc1ccccc1	NC(=O)CNC(=O)CCc1ccccc1	-2.195	-2.145	>99
N=C(O)CNC(O)=CCc1ccccc1	NC(=O)CNC(=O)CCc1ccccc1	-1.673	-1.654	>99
N=C(O)CN=C(O)CCc1ccccc1	NC(=O)CNC(=O)CCc1ccccc1	-1.097	-1.095	>99
NC(=O)CNC(O)=CF	NC(=O)CNC(=O)CF	-1.202	-1.205	>99
N=C(O)CN=C(O)CF	NC(=O)CNC(=O)CF	-1.160	-1.144	>99
N=C(O)CNC(O)=CF	NC(=O)CNC(=O)CF	-1.797	-1.807	>99
NC(=O)CN=C(O)CF	NC(=O)CNC(=O)CF	-0.641	-0.607	>99
NC(O)=CNC(O)=CO	NC(=O)CNC(=O)CO	-1.995	-2.014	>99
NC(=O)CNC(O)C=O	NC(=O)CNC(=O)CO	-0.853	-0.892	>99
N=C(O)CN=C(O)CO	NC(=O)CNC(=O)CO	-1.126	-1.142	>99
NC(O)=CNC(O)C=O	NC(=O)CNC(=O)CO	-1.892	-1.899	>99
NC(O)=CNC(O)=COc1ccccc1	NC(=O)CNC(=O)COc1ccccc1	-2.089	-2.071	>99
NC(O)=CN=C(O)COc1ccccc1	NC(=O)CNC(=O)COc1ccccc1	-1.476	-1.477	>99
NC(O)=CNC(=O)COc1ccccc1	NC(=O)CNC(=O)COc1ccccc1	-0.852	-0.870	>99
NC(=O)CN=C(O)COc1ccccc1	NC(=O)CNC(=O)COc1ccccc1	-0.659	-0.672	>99
NC(=O)CN=C(O)Cc1ccccc1	NC(=O)CNC(=O)Cc1ccccc1	-0.610	-0.622	>99
NC(O)=CN=C(O)Cc1ccccc1	NC(=O)CNC(=O)Cc1ccccc1	-1.387	-1.388	>99
N=C(O)CNC(O)=Cc1ccccc1	NC(=O)CNC(=O)Cc1ccccc1	-1.488	-1.497	>99
NC(=O)CNC(O)=Cc1ccccc1	NC(=O)CNC(=O)Cc1ccccc1	-0.952	-0.948	>99